## Molecules in contact, computed (gas phase, best geometry found, against the relaxed molecules far apart, machine-learned potential, ±0.1 kcal/mol)

pair                                      binding energy (kcal/mol)
CS(=O)(=O)CCl with fluoroform, FC(F)F     5.5
O=CCCCCl with methylamine, CN             3.3
dimethyl sulfide, CSC with nitrogen, N#N  1.2